**Calculated geometry of N#CC(=O)CCC(=O)c1ccco1, C9H7NO3 (isolated molecules, Å, at the energy minimum)**

Rotational constants (GHz): 2.692, 0.359, 0.346

20
N#CC(=O)CCC(=O)c1ccco1
N -4.886 -1.692 1.330
C -3.900 -1.465 0.768
C -2.658 -1.125 0.038
O -2.020 -1.991 -0.501
C -2.329 0.342 0.006
C -0.922 0.590 -0.492
C 0.096 0.093 0.510
O -0.231 -0.369 1.586
C 1.508 0.199 0.144
C 2.645 -0.147 0.808
C 3.727 0.196 -0.051
C 3.164 0.724 -1.170
O 1.815 0.737 -1.074
H -3.069 0.820 -0.641
H -2.477 0.744 1.008
H -0.745 0.094 -1.446
H -0.752 1.655 -0.658
H 2.683 -0.592 1.786
H 4.778 0.068 0.132
H 3.573 1.117 -2.082